Relaxed molecules, calculated positions (nm). Atoms in the order of the SMILES, hydrogens last

## CC#C[C@@H]1C=C[C@H](N(C)C)C=C1

27
CC#C[C@@H]1C=C[C@H](N(C)C)C=C1
C 0.0887 -0.2930 -0.3395
C 0.0456 -0.1646 -0.2849
C 0.0100 -0.0588 -0.2392
C -0.0337 0.0688 -0.1806
C 0.0755 0.1282 -0.0957
C 0.0603 0.1585 0.0331
C -0.0659 0.1340 0.1113
N -0.0476 0.0454 0.2276
C 0.0291 0.1083 0.3335
C 0.0102 -0.0831 0.1918
C -0.1756 0.0797 0.0250
C -0.1621 0.0503 -0.1042
H 0.1087 -0.3640 -0.2595
H 0.1797 -0.2814 -0.3980
H 0.0120 -0.3352 -0.4041
H -0.0530 0.1375 -0.2639
H 0.1702 0.1456 -0.1453
H 0.1439 0.2017 0.0868
H -0.0998 0.2293 0.1534
H 0.1343 0.1260 0.3070
H -0.0165 0.2035 0.3602
H 0.0275 0.0440 0.4213
H 0.1146 -0.0753 0.1584
H 0.0068 -0.1485 0.2788
H -0.0475 -0.1287 0.1117
H -0.2701 0.0623 0.0749
H -0.2454 0.0097 -0.1599

Double bonds: C5=C6, C11=C12
Triple bond: C2#C3

Angles: C1–C2–C3 180°, C2–C3–C4 179°, C3–C4–C5 111°, C3–C4–C12 110°, C5–C4–C12 112°, C4–C5–C6 124°, C5–C6–C7 124°, C6–C7–N8 114°, C6–C7–C11 112°, N8–C7–C11 109°, C7–N8–C9 112°, C7–N8–C10 113°, C9–N8–C10 111°, C7–C11–C12 124°, C4–C12–C11 123°

C7 [C@H]: H19, N8, C11 anticlockwise seen from C6

## c1ccc(CCC2CCC2)cc1

28
c1ccc(CCC2CCC2)cc1
C 0.0240 -0.3742 -0.0415
C 0.1054 -0.2973 0.0408
C 0.1301 -0.1639 0.0097
C 0.0740 -0.1052 -0.1035
C 0.0962 0.0402 -0.1352
C -0.0255 0.1269 -0.1015
C -0.0584 0.1279 0.0461
C 0.0416 0.1943 0.1438
C -0.0791 0.2488 0.2231
C -0.1660 0.2260 0.0975
C -0.0075 -0.1835 -0.1855
C -0.0324 -0.3167 -0.1552
H 0.0050 -0.4779 -0.0179
H 0.1499 -0.3412 0.1291
H 0.1938 -0.1045 0.0742
H 0.1195 0.0510 -0.2413
H 0.1829 0.0766 -0.0797
H -0.0061 0.2296 -0.1340
H -0.1120 0.0915 -0.1582
H -0.0812 0.0268 0.0806
H 0.0960 0.2749 0.0941
H 0.1128 0.1306 0.1961
H -0.1072 0.1809 0.3035
H -0.0725 0.3499 0.2628
H -0.2671 0.1884 0.1111
H -0.1693 0.3156 0.0352
H -0.0515 -0.1394 -0.2741
H -0.0954 -0.3759 -0.2201

Aromatic bonds: C1:C2, C1:C12, C2:C3, C3:C4, C4:C11, C11:C12

Angles: C2–C1–C12 119°, C1–C2–C3 120°, C2–C3–C4 121°, C3–C4–C5 121°, C3–C4–C11 118°, C5–C4–C11 120°, C4–C5–C6 113°, C5–C6–C7 113°, C6–C7–C8 119°, C6–C7–C10 119°, C8–C7–C10 88°, C7–C8–C9 88°, C8–C9–C10 88°, C7–C10–C9 88°, C4–C11–C12 121°, C1–C12–C11 120°